Calculated bond lengths and angles (gas phase, atoms numbered as in the SMILES, hydrogens last)

CN(C)CN(C)[C@](N)(O)[C@@H]1COCC[C@H]1C(=O)c1nnon1:

{"bond": "C1-N2", "length_angstrom": 1.456}
{"bond": "N2-C3", "length_angstrom": 1.459}
{"bond": "N2-C4", "length_angstrom": 1.456}
{"bond": "C4-N5", "length_angstrom": 1.461}
{"bond": "N5-C6", "length_angstrom": 1.460}
{"bond": "N5-C7", "length_angstrom": 1.499}
{"bond": "C7-N8", "length_angstrom": 1.446}
{"bond": "C7-O9", "length_angstrom": 1.396}
{"bond": "C7-C10", "length_angstrom": 1.544}
{"bond": "C10-C11", "length_angstrom": 1.531}
{"bond": "C11-O12", "length_angstrom": 1.417}
{"bond": "O12-C13", "length_angstrom": 1.411}
{"bond": "C13-C14", "length_angstrom": 1.517}
{"bond": "C14-C15", "length_angstrom": 1.538}
{"bond": "C15-C16", "length_angstrom": 1.505}
{"bond": "C16=O17", "length_angstrom": 1.210}
{"bond": "C16-C18", "length_angstrom": 1.499}
{"bond": "C18:N19", "length_angstrom": 1.386}
{"bond": "N19:N20", "length_angstrom": 1.249}
{"bond": "N20:O21", "length_angstrom": 1.404}
{"bond": "O21:N22", "length_angstrom": 1.352}
{"bond": "C15-C10", "length_angstrom": 1.533}
{"bond": "N22:C18", "length_angstrom": 1.298}

{"angle": "C1-N2-C3", "value_degrees": 110.5}
{"angle": "C1-N2-C4", "value_degrees": 111.1}
{"angle": "C3-N2-C4", "value_degrees": 111.0}
{"angle": "N2-C4-N5", "value_degrees": 111.4}
{"angle": "C4-N5-C6", "value_degrees": 108.8}
{"angle": "C4-N5-C7", "value_degrees": 112.3}
{"angle": "C6-N5-C7", "value_degrees": 112.7}
{"angle": "N5-C7-N8", "value_degrees": 115.4}
{"angle": "N5-C7-O9", "value_degrees": 108.3}
{"angle": "N5-C7-C10", "value_degrees": 108.7}
{"angle": "N8-C7-O9", "value_degrees": 105.5}
{"angle": "N8-C7-C10", "value_degrees": 108.8}
{"angle": "O9-C7-C10", "value_degrees": 110.1}
{"angle": "C7-C10-C11", "value_degrees": 110.5}

CN(C)CN(C)[C@](N)(O)[C@@H]1COCC[C@@H]1C(=O)c1nnon1:

{"bond": "C1-N2", "length_angstrom": 1.457}
{"bond": "N2-C3", "length_angstrom": 1.456}
{"bond": "N2-C4", "length_angstrom": 1.469}
{"bond": "C4-N5", "length_angstrom": 1.448}
{"bond": "N5-C6", "length_angstrom": 1.454}
{"bond": "N5-C7", "length_angstrom": 1.479}
{"bond": "C7-N8", "length_angstrom": 1.464}
{"bond": "C7-O9", "length_angstrom": 1.385}
{"bond": "C7-C10", "length_angstrom": 1.545}
{"bond": "C10-C11", "length_angstrom": 1.529}
{"bond": "C11-O12", "length_angstrom": 1.407}
{"bond": "O12-C13", "length_angstrom": 1.416}
{"bond": "C13-C14", "length_angstrom": 1.518}
{"bond": "C14-C15", "length_angstrom": 1.525}
{"bond": "C15-C16", "length_angstrom": 1.512}
{"bond": "C16=O17", "length_angstrom": 1.209}
{"bond": "C16-C18", "length_angstrom": 1.500}
{"bond": "C18:N19", "length_angstrom": 1.383}
{"bond": "N19:N20", "length_angstrom": 1.254}
{"bond": "N20:O21", "length_angstrom": 1.393}
{"bond": "O21:N22", "length_angstrom": 1.352}
{"bond": "C15-C10", "length_angstrom": 1.544}
{"bond": "N22:C18", "length_angstrom": 1.301}

{"angle": "C1-N2-C3", "value_degrees": 110.5}
{"angle": "C1-N2-C4", "value_degrees": 108.7}
{"angle": "C3-N2-C4", "value_degrees": 112.7}
{"angle": "N2-C4-N5", "value_degrees": 116.3}
{"angle": "C4-N5-C6", "value_degrees": 115.7}
{"angle": "C4-N5-C7", "value_degrees": 117.0}
{"angle": "C6-N5-C7", "value_degrees": 115.5}
{"angle": "N5-C7-N8", "value_degrees": 109.5}
{"angle": "N5-C7-O9", "value_degrees": 110.0}
{"angle": "N5-C7-C10", "value_degrees": 107.0}
{"angle": "N8-C7-O9", "value_degrees": 107.7}
{"angle": "N8-C7-C10", "value_degrees": 113.2}
{"angle": "O9-C7-C10", "value_degrees": 109.4}
{"angle": "C7-C10-C11", "value_degrees": 115.6}

CN(C)CN(C)[C@H]1CC[C@H]([N+](=O)[O-])CO1:

{"bond": "C1-N2", "length_angstrom": 1.453}
{"bond": "N2-C3", "length_angstrom": 1.451}
{"bond": "N2-C4", "length_angstrom": 1.446}
{"bond": "C4-N5", "length_angstrom": 1.456}
{"bond": "N5-C6", "length_angstrom": 1.457}
{"bond": "N5-C7", "length_angstrom": 1.430}
{"bond": "C7-C8", "length_angstrom": 1.519}
{"bond": "C8-C9", "length_angstrom": 1.528}
{"bond": "C9-C10", "length_angstrom": 1.513}
{"bond": "C10-N11", "length_angstrom": 1.500}
{"bond": "N11=O12", "length_angstrom": 1.223}
{"bond": "N11-O13", "length_angstrom": 1.221}
{"bond": "C10-C14", "length_angstrom": 1.529}
{"bond": "C14-O15", "length_angstrom": 1.405}
{"bond": "O15-C7", "length_angstrom": 1.443}

{"angle": "C1-N2-C3", "value_degrees": 110.6}
{"angle": "C1-N2-C4", "value_degrees": 111.1}
{"angle": "C3-N2-C4", "value_degrees": 110.5}
{"angle": "N2-C4-N5", "value_degrees": 111.1}
{"angle": "C4-N5-C6", "value_degrees": 110.8}
{"angle": "C4-N5-C7", "value_degrees": 111.7}
{"angle": "C6-N5-C7", "value_degrees": 114.8}
{"angle": "N5-C7-C8", "value_degrees": 113.9}
{"angle": "N5-C7-O15", "value_degrees": 109.7}
{"angle": "C8-C7-O15", "value_degrees": 109.4}
{"angle": "C7-C8-C9", "value_degrees": 109.8}
{"angle": "C8-C9-C10", "value_degrees": 108.5}
{"angle": "C9-C10-N11", "value_degrees": 112.6}
{"angle": "C9-C10-C14", "value_degrees": 110.5}

CN(C)CN(C)[C@H]1OCC[C@H]2S[C@@H](NCc3c[nH]cn3)CC[C@H]21:

{"bond": "C1-N2", "length_angstrom": 1.451}
{"bond": "N2-C3", "length_angstrom": 1.450}
{"bond": "N2-C4", "length_angstrom": 1.451}
{"bond": "C4-N5", "length_angstrom": 1.454}
{"bond": "N5-C6", "length_angstrom": 1.460}
{"bond": "N5-C7", "length_angstrom": 1.452}
{"bond": "C7-O8", "length_angstrom": 1.411}
{"bond": "O8-C9", "length_angstrom": 1.420}
{"bond": "C9-C10", "length_angstrom": 1.520}
{"bond": "C10-C11", "length_angstrom": 1.526}
{"bond": "C11-S12", "length_angstrom": 1.816}
{"bond": "S12-C13", "length_angstrom": 1.811}
{"bond": "C13-N14", "length_angstrom": 1.461}
{"bond": "N14-C15", "length_angstrom": 1.465}
{"bond": "C15-C16", "length_angstrom": 1.496}
{"bond": "C16:C17", "length_angstrom": 1.367}
{"bond": "C17:N18", "length_angstrom": 1.376}
{"bond": "N18:C19", "length_angstrom": 1.358}
{"bond": "C19:N20", "length_angstrom": 1.310}
{"bond": "C13-C21", "length_angstrom": 1.524}
{"bond": "C21-C22", "length_angstrom": 1.523}
{"bond": "C22-C23", "length_angstrom": 1.526}
{"bond": "C23-C7", "length_angstrom": 1.530}
{"bond": "C23-C11", "length_angstrom": 1.533}
{"bond": "N20:C16", "length_angstrom": 1.380}

{"angle": "C1-N2-C3", "value_degrees": 110.6}
{"angle": "C1-N2-C4", "value_degrees": 110.5}
{"angle": "C3-N2-C4", "value_degrees": 109.9}
{"angle": "N2-C4-N5", "value_degrees": 112.9}
{"angle": "C4-N5-C6", "value_degrees": 110.7}
{"angle": "C4-N5-C7", "value_degrees": 111.1}
{"angle": "C6-N5-C7", "value_degrees": 110.7}
{"angle": "N5-C7-O8", "value_degrees": 107.6}
{"angle": "N5-C7-C23", "value_degrees": 113.9}
{"angle": "O8-C7-C23", "value_degrees": 110.3}
{"angle": "C7-O8-C9", "value_degrees": 110.8}
{"angle": "O8-C9-C10", "value_degrees": 111.7}
{"angle": "C9-C10-C11", "value_degrees": 109.6}
{"angle": "C10-C11-S12", "value_degrees": 114.1}

CN(C)CN(C)[C@H]1OCC[C@@H]2S[C@H](NCc3c[nH]cn3)CC[C@H]12:

{"bond": "C1-N2", "length_angstrom": 1.450}
{"bond": "N2-C3", "length_angstrom": 1.452}
{"bond": "N2-C4", "length_angstrom": 1.450}
{"bond": "C4-N5", "length_angstrom": 1.450}
{"bond": "N5-C6", "length_angstrom": 1.456}
{"bond": "N5-C7", "length_angstrom": 1.435}
{"bond": "C7-O8", "length_angstrom": 1.444}
{"bond": "O8-C9", "length_angstrom": 1.414}
{"bond": "C9-C10", "length_angstrom": 1.519}
{"bond": "C10-C11", "length_angstrom": 1.544}
{"bond": "C11-S12", "length_angstrom": 1.816}
{"bond": "S12-C13", "length_angstrom": 1.823}
{"bond": "C13-N14", "length_angstrom": 1.447}
{"bond": "N14-C15", "length_angstrom": 1.463}
{"bond": "C15-C16", "length_angstrom": 1.495}
{"bond": "C16:C17", "length_angstrom": 1.367}
{"bond": "C17:N18", "length_angstrom": 1.376}
{"bond": "N18:C19", "length_angstrom": 1.358}
{"bond": "C19:N20", "length_angstrom": 1.310}
{"bond": "C13-C21", "length_angstrom": 1.516}
{"bond": "C21-C22", "length_angstrom": 1.525}
{"bond": "C22-C23", "length_angstrom": 1.529}
{"bond": "C23-C7", "length_angstrom": 1.525}
{"bond": "C23-C11", "length_angstrom": 1.533}
{"bond": "N20:C16", "length_angstrom": 1.381}

{"angle": "C1-N2-C3", "value_degrees": 110.3}
{"angle": "C1-N2-C4", "value_degrees": 110.2}
{"angle": "C3-N2-C4", "value_degrees": 110.9}
{"angle": "N2-C4-N5", "value_degrees": 110.8}
{"angle": "C4-N5-C6", "value_degrees": 111.1}
{"angle": "C4-N5-C7", "value_degrees": 112.1}
{"angle": "C6-N5-C7", "value_degrees": 114.8}
{"angle": "N5-C7-O8", "value_degrees": 111.3}
{"angle": "N5-C7-C23", "value_degrees": 112.8}
{"angle": "O8-C7-C23", "value_degrees": 111.4}
{"angle": "C7-O8-C9", "value_degrees": 116.2}
{"angle": "O8-C9-C10", "value_degrees": 110.9}
{"angle": "C9-C10-C11", "value_degrees": 110.5}
{"angle": "C10-C11-S12", "value_degrees": 107.9}

CN(C)CN(CC(=O)OC[N+](=O)[O-])c1[nH]nnc1O:

{"bond": "C1-N2", "length_angstrom": 1.456}
{"bond": "N2-C3", "length_angstrom": 1.457}
{"bond": "N2-C4", "length_angstrom": 1.453}
{"bond": "C4-N5", "length_angstrom": 1.453}
{"bond": "N5-C6", "length_angstrom": 1.440}
{"bond": "C6-C7", "length_angstrom": 1.517}
{"bond": "C7=O8", "length_angstrom": 1.196}
{"bond": "C7-O9", "length_angstrom": 1.365}
{"bond": "O9-C10", "length_angstrom": 1.385}
{"bond": "C10-N11", "length_angstrom": 1.514}
{"bond": "N11=O12", "length_angstrom": 1.215}
{"bond": "N11-O13", "length_angstrom": 1.217}
{"bond": "N5-C14", "length_angstrom": 1.392}
{"bond": "C14:N15", "length_angstrom": 1.354}
{"bond": "N15:N16", "length_angstrom": 1.338}
{"bond": "N16:N17", "length_angstrom": 1.311}
{"bond": "N17:C18", "length_angstrom": 1.345}
{"bond": "C18-O19", "length_angstrom": 1.358}
{"bond": "C18:C14", "length_angstrom": 1.377}

{"angle": "C1-N2-C3", "value_degrees": 110.5}
{"angle": "C1-N2-C4", "value_degrees": 109.7}
{"angle": "C3-N2-C4", "value_degrees": 111.1}
{"angle": "N2-C4-N5", "value_degrees": 110.7}
{"angle": "C4-N5-C6", "value_degrees": 116.7}
{"angle": "C4-N5-C14", "value_degrees": 115.7}
{"angle": "C6-N5-C14", "value_degrees": 115.8}
{"angle": "N5-C6-C7", "value_degrees": 117.5}
{"angle": "C6-C7-O8", "value_degrees": 124.5}
{"angle": "C6-C7-O9", "value_degrees": 112.1}
{"angle": "O8-C7-O9", "value_degrees": 123.4}
{"angle": "C7-O9-C10", "value_degrees": 114.6}
{"angle": "O9-C10-N11", "value_degrees": 110.3}
{"angle": "C10-N11-O12", "value_degrees": 118.7}